**Bond strengths of CC1CCN(O)C1 (computed, gas phase, 298.15 K, from a machine-learned potential, ±0.4 kcal/mol)**

bond: radicals formed; bond dissociation enthalpy (kcal/mol)
C-H: [CH2]C1CCN(O)C1 + [H]; 101.1
C-H: CC1[CH]CN(O)C1 + [H]; 97.7
C-H: C[C]1CCN(O)C1 + [H]; 95.7
C-H: CC1C[CH]N(O)C1 + [H]; 92.7
C-H: CC1[CH]N(O)CC1 + [H]; 92.6
C-C: [CH3] + ON1C[CH]CC1; 87.3
O-H: CC1CCN([O])C1 + [H]; 72.1
N-O: CC1CC[N]C1 + [OH]; 59.3